Conformers (calculated, gas phase, atoms numbered as in the SMILES, hydrogens last, ±0.004 eV):

COCC(=O)CC(N)=O:

conformer: shape | ΔE (eV)
1: C1-O2-C3-C4 74°; O2-C3-C4-O5 -162°; C3-C4-C6-C7 -122°; C4-C6-C7-N8 -59°; C6-C7-N8-H17 171°; hydrogen bond N8-H···O5 2.17 Å | 0.000
2: C1-O2-C3-C4 -179°; O2-C3-C4-O5 -170°; C3-C4-C6-C7 169°; C4-C6-C7-N8 23°; C6-C7-N8-H17 -17°; hydrogen bond N8-H···O5 1.96 Å | 0.003
3: C1-O2-C3-C4 76°; O2-C3-C4-O5 -3°; C3-C4-C6-C7 134°; C4-C6-C7-N8 47°; C6-C7-N8-H17 -18°; hydrogen bond N8-H···O5 2.06 Å | 0.017
4: C1-O2-C3-C4 -75°; O2-C3-C4-O5 -1°; C3-C4-C6-C7 134°; C4-C6-C7-N8 44°; C6-C7-N8-H17 -175°; hydrogen bond N8-H···O5 2.04 Å | 0.020
5: C1-O2-C3-C4 166°; O2-C3-C4-O5 158°; C3-C4-C6-C7 -53°; C4-C6-C7-N8 158°; C6-C7-N8-H17 -13° | 0.034

O=C(C[SiH3])CCO:

1: O1-C2-C3-Si4 85°; O1-C2-C5-C6 -7°; C2-C5-C6-O7 64°; C5-C6-O7-H17 -65°; hydrogen bond O7-H···O1 2.13 Å | 0.000
2: O1-C2-C3-Si4 -88°; O1-C2-C5-C6 1°; C2-C5-C6-O7 62°; C5-C6-O7-H17 -68°; hydrogen bond O7-H···O1 2.17 Å | 0.004
3: O1-C2-C3-Si4 20°; O1-C2-C5-C6 7°; C2-C5-C6-O7 -64°; C5-C6-O7-H17 66°; hydrogen bond O7-H···O1 2.16 Å | 0.051
4: O1-C2-C3-Si4 -2°; O1-C2-C5-C6 5°; C2-C5-C6-O7 -64°; C5-C6-O7-H17 66°; hydrogen bond O7-H···O1 2.16 Å | 0.052
5: O1-C2-C3-Si4 87°; O1-C2-C5-C6 -5°; C2-C5-C6-O7 -180°; C5-C6-O7-H17 -178° | 0.117